# Calculated acidities (gas phase, 298.15 K, ±0.02 eV)

## NC1CCN(Cl)CC1

{"ion_formed": "[NH-]C1CCN(Cl)CC1", "atom": "N", "deprotonation_enthalpy_ev": 16.783}

## CC(O)C(=O)O

{"ion_formed": "CC(O)C(=O)[O-]", "atom": "O", "deprotonation_enthalpy_ev": 14.497}
{"ion_formed": "C[C-](O)C(=O)O", "atom": "C", "deprotonation_enthalpy_ev": 15.998}

## C#Cc1cc(C=C)no1

{"ion_formed": "[C-]#Cc1cc(C=C)no1", "atom": "C", "deprotonation_enthalpy_ev": 15.578}

## CSCOCO

{"ion_formed": "CSCOC[O-]", "atom": "O", "deprotonation_enthalpy_ev": 15.593}

## CP(C)(=O)CCCCN

{"ion_formed": "CP(C)(=O)CCCC[NH-]", "atom": "N", "deprotonation_enthalpy_ev": 16.710}